Computed bond dissociation enthalpies of CSCC(=O)OP(=O)(O)O (isolated molecules, 298.15 K, ±0.02 eV):

bond	radicals formed	bond dissociation enthalpy (eV)
C-S	[CH3] (methyl radical) + O=C(C[S])OP(=O)(O)O	3.292
C-S	C[S] + [CH2]C(=O)OP(=O)(O)O	2.951
C-C	[CH2]SC + O=[C]OP(=O)(O)O	3.791
C-O	CSC[C]=O + [O]P(=O)(O)O	4.372
O-P	CSCC([O])=O + O=[P](O)O	4.668
O-P	CSCC(=O)O[P](=O)O + [OH] (hydroxyl radical)	5.368
C-H	[CH2]SCC(=O)OP(=O)(O)O + [H] (hydrogen atom)	4.130
C-H	CS[CH]C(=O)OP(=O)(O)O + [H] (hydrogen atom)	3.662
O-H	CSCC(=O)OP([O])(=O)O + [H] (hydrogen atom)	5.068